Heats of reaction, calculated (gas phase, 298.15 K, machine-learned potential, ±3 kJ/mol)

reaction: ΔH (kJ/mol), Gibbs energy of reaction (kJ/mol)
OCc1c[nH]c(O)n1 + ClCl (chlorine) -> OCc1nc(O)[nH]c1Cl + Cl (hydrogen chloride): -108, -106
OCc1c[nH]c(O)n1 + O[N+](=O)[O-] (nitric acid) -> O=[N+]([O-])c1[nH]c(O)nc1CO + O (water): -124, -115
OCc1c[nH]c(O)n1 + ClCl (chlorine) -> Oc1nc(C(O)Cl)c[nH]1 + Cl (hydrogen chloride): -140, -136
OCc1c[nH]c(O)n1 -> O=Cc1c[nH]c(O)n1 + [H][H] (hydrogen): 61, 27
OCc1c[nH]c(O)n1 + C (methane) -> CO (methanol) + Cc1c[nH]c(O)n1: 22, 14
CCCNC(=O)C(N)N + O (water) -> CCCN + NC(N)C(=O)O: 40, 35
CCCNC(=O)C(N)N + C (methane) -> CC(N)N + CCCNC=O: 45, 33
CCCNC(=O)C(N)N + C (methane) -> CC (ethane) + CCNC(=O)C(N)N: 12, 8
CCCNC(=O)C(N)N + ClCl (chlorine) -> CCCNC(=O)C(N)(N)Cl + Cl (hydrogen chloride): -141, -137
CCCNC(=O)C(N)N + ClCl (chlorine) -> CC(Cl)CNC(=O)C(N)N + Cl (hydrogen chloride): -137, -133
C=C(COC=C[N+](=O)[O-])S(C)(=O)=O + C=CC=C (1,3-butadiene) -> CS(=O)(=O)C1(COC=C[N+](=O)[O-])CC=CCC1: -181, -116
C=C(COC=C[N+](=O)[O-])S(C)(=O)=O + Br (hydrogen bromide) -> CS(=O)(=O)C(CBr)COC=C[N+](=O)[O-]: -67, -20
C=C(COC=C[N+](=O)[O-])S(C)(=O)=O + O (water) -> C=C(COCC(O)[N+](=O)[O-])S(C)(=O)=O: -46, 1
C=C(COC=C[N+](=O)[O-])S(C)(=O)=O + ClCl (chlorine) -> C=C(C(Cl)OC=C[N+](=O)[O-])S(C)(=O)=O + Cl (hydrogen chloride): -116, -112
C=C(COC=C[N+](=O)[O-])S(C)(=O)=O + O (water) -> CS(=O)(=O)C(CO)COC=C[N+](=O)[O-]: -49, 0
C=C(COC=C[N+](=O)[O-])S(C)(=O)=O + [H][H] (hydrogen) -> C=C(COCC[N+](=O)[O-])S(C)(=O)=O: -120, -82
C=C(COC=C[N+](=O)[O-])S(C)(=O)=O + [H][H] (hydrogen) -> CC(COC=C[N+](=O)[O-])S(C)(=O)=O: -138, -102
C=C(COC=C[N+](=O)[O-])S(C)(=O)=O + Cl (hydrogen chloride) -> CC(Cl)(COC=C[N+](=O)[O-])S(C)(=O)=O: -59, -14
O=S(=O)(NCCO)c1cccc(C2CC2)c1 + [H][H] (hydrogen) -> CC(C)c1cccc(S(=O)(=O)NCCO)c1: -155, -123
O=S(=O)(NCCO)c1cccc(C2CC2)c1 + C (methane) -> CCO (ethanol) + CNS(=O)(=O)c1cccc(C2CC2)c1: 21, 9
O=S(=O)(NCCO)c1cccc(C2CC2)c1 + C (methane) -> CCNS(=O)(=O)c1cccc(C2CC2)c1 + CO (methanol): 26, 15
O=S(=O)(NCCO)c1cccc(C2CC2)c1 -> C=CNS(=O)(=O)c1cccc(C2CC2)c1 + O (water): 29, -18
O=S(=O)(NCCO)c1cccc(C2CC2)c1 + ClCl (chlorine) -> O=S(=O)(NCCO)c1cc(C2CC2)ccc1Cl + Cl (hydrogen chloride): -116, -110
O=S(=O)(NCCO)c1cccc(C2CC2)c1 + [H][H] (hydrogen) -> CCCc1cccc(S(=O)(=O)NCCO)c1: -154, -118
O=S(=O)(NCCO)c1cccc(C2CC2)c1 + O[N+](=O)[O-] (nitric acid) -> O=[N+]([O-])c1cc(C2CC2)cc(S(=O)(=O)NCCO)c1 + O (water): -125, -118
O=S(=O)(NCCO)c1cccc(C2CC2)c1 + ClCl (chlorine) -> O=S(=O)(NCC(O)Cl)c1cccc(C2CC2)c1 + Cl (hydrogen chloride): -146, -141